One bond to hydrogen stretched or pressed, calculated positions (Å) and forces (eV/Å, ±0.009). Atoms in the order of the SMILES, hydrogens last

molecule,bond,relaxed length (Å),length (Å),"force on H, away from its neighbour (eV/Å)",energy above the relaxed shape (eV)
CO[C@H]1C(=O)OC[C@@H]1C1CCC1,C10–H22,1.091,1.005,3.627,0.144
C#C[C@H](Cl)CC[N+](=O)[O-],C5–H12,1.090,1.418,-4.493,0.996
C=C[C@H](O/C=C/S)OC(F)(F)F,C2–H15,1.082,0.996,3.919,0.157

**CO[C@H]1C(=O)OC[C@@H]1C1CCC1**

atom x y z Fx Fy Fz
C1 -0.767 0.202 -3.530 0.002 0.063 -0.019
O2 0.116 0.386 -2.433 0.010 -0.017 -0.003
C3 -0.348 -0.210 -1.241 -0.031 -0.002 -0.005
C4 -0.255 -1.735 -1.360 -0.048 -0.013 -0.035
O5 -1.053 -2.485 -1.847 0.046 0.037 0.030
O6 0.926 -2.146 -0.853 0.016 -0.009 0.012
C7 1.673 -1.018 -0.355 0.001 -0.003 -0.011
C8 0.640 0.087 -0.132 0.033 0.018 0.005
C9 -0.011 -0.013 1.233 -0.054 -0.053 0.025
C10 0.836 0.348 2.476 -2.396 -2.326 0.817
C11 -0.413 1.033 3.072 -0.039 -0.052 0.016
C12 -1.010 1.092 1.648 -0.004 -0.012 0.001
H13 -0.350 0.770 -4.357 -0.014 -0.020 0.023
H14 -0.852 -0.847 -3.808 -0.005 -0.027 -0.002
H15 -1.762 0.587 -3.290 0.014 -0.005 0.000
H16 -1.376 0.096 -1.023 0.011 -0.001 0.000
H17 2.167 -1.337 0.560 0.000 0.003 -0.003
H18 2.416 -0.744 -1.102 -0.014 -0.001 0.014
H19 1.077 1.077 -0.268 -0.003 -0.013 -0.005
H20 -0.465 -0.999 1.366 -0.006 0.012 -0.012
H21 1.289 -0.465 3.039 -0.056 -0.042 0.013
H22 1.545 1.019 2.239 2.542 2.442 -0.855
H23 -0.974 0.351 3.709 -0.004 0.014 -0.010
H24 -0.269 1.973 3.598 0.004 0.002 0.001
H25 -2.073 0.891 1.532 0.001 0.008 -0.003
H26 -0.767 2.033 1.152 -0.004 0.004 0.005

**C#C[C@H](Cl)CC[N+](=O)[O-]**

atom x y z Fx Fy Fz
C1 -0.199 -2.995 1.442 -0.010 0.008 -0.007
C2 -0.437 -1.896 1.012 -0.013 -0.033 0.004
C3 -0.678 -0.568 0.474 0.318 -0.021 0.151
Cl4 -2.336 -0.487 -0.222 0.025 0.006 -0.056
C5 0.350 -0.211 -0.596 3.248 -0.463 1.391
C6 0.229 1.213 -1.109 0.317 -0.077 0.158
N7 0.581 2.159 -0.009 0.088 0.063 0.051
O8 -0.339 2.634 0.642 0.003 -0.024 -0.023
O9 1.769 2.357 0.196 -0.083 0.007 -0.028
H10 -0.001 -3.964 1.828 0.000 0.000 0.004
H11 -0.674 0.166 1.278 -0.011 0.005 -0.008
H12 1.646 -0.410 -0.055 -4.103 0.647 -1.714
H13 0.229 -0.893 -1.436 0.259 -0.068 0.073
H14 -0.785 1.452 -1.415 -0.031 -0.041 0.015
H15 0.942 1.398 -1.905 -0.008 -0.008 -0.013

**C=C[C@H](O/C=C/S)OC(F)(F)F**

atom x y z Fx Fy Fz
C1 2.065 -1.003 -1.412 -0.116 -0.022 -0.066
C2 1.795 0.026 -0.616 -2.609 -1.362 -2.341
C3 0.485 0.752 -0.567 -0.020 -0.098 -0.075
O4 0.039 0.959 0.746 0.008 0.018 0.010
C5 -0.168 -0.176 1.480 0.011 -0.038 -0.026
C6 -0.680 -0.099 2.706 -0.018 0.007 0.032
S7 -0.785 -1.546 3.701 0.022 0.006 -0.002
O8 -0.469 0.003 -1.317 -0.027 0.050 -0.019
C9 -1.443 0.717 -1.913 0.001 -0.035 0.015
F10 -0.954 1.568 -2.821 0.002 -0.002 0.000
F11 -2.160 1.437 -1.055 0.000 -0.003 -0.002
F12 -2.246 -0.132 -2.528 0.008 0.019 0.003
H13 3.040 -1.466 -1.399 0.019 -0.001 0.010
H14 1.322 -1.401 -2.089 0.033 0.001 0.016
H15 2.480 0.392 0.007 2.710 1.429 2.444
H16 0.575 1.752 -0.985 -0.002 0.019 -0.002
H17 0.108 -1.116 1.019 -0.006 0.020 0.005
H18 -0.951 0.857 3.132 -0.001 -0.002 -0.003
H19 -2.115 -1.552 3.856 -0.014 -0.003 0.002